Calculated electron affinities of radicals (isolated molecules, 298.15 K, ±0.02 eV)

radical	anion	electron affinity (eV)
[S]CN=CCBr	[S-]CN=CCBr	2.465
[S]CN=CCCc1ccccc1	[S-]CN=CCCc1ccccc1	2.347
[S]CN=CCc1ccccc1	[S-]CN=CCc1ccccc1	2.320
[C]#CCCCCCBr	[C-]#CCCCCCBr	3.103
[C]#CCCCCCC#C	[C-]#CCCCCCC#C	2.989
[C]#CCCCCCC(=O)O	[C-]#CCCCCCC(=O)O	3.018
C#CCCCC[CH]C(=O)O	C#CCCCC[CH-]C(=O)O	1.804
C#CCCCCCC([O])=O	C#CCCCCCC(=O)[O-]	3.498
[C]#CCCCCCC(=O)OC	[C-]#CCCCCCC(=O)OC	2.959
C#CCCCC[CH]C(=O)OC	C#CCCCC[CH-]C(=O)OC	1.705
[C]#CCCCCCC(C)(C)C	[C-]#CCCCCCC(C)(C)C	2.941